A distorted molecule: computed positions (Å), displacements from the relaxed shape (Å), forces (kcal/mol/Å, ±0.2) and work on the way back, half of force times distance (kcal/mol); atoms in the order of the SMILES, hydrogens last

# COC(=O)NC(=O)NCF

atom x y z dx dy dz Fx Fy Fz work
C1 2.819 -0.456 1.953 0.041 0.019 0.023 -71.4 -10.3 -34.5 2.0
O2 2.068 0.463 1.109 -0.042 -0.006 0.030 14.2 14.4 -1.2 0.4
C3 0.891 0.035 0.617 -0.044 -0.011 0.010 70.8 93.3 -14.2 2.1
O4 0.455 -1.018 0.824 0.012 0.013 -0.035 -49.8 -83.2 13.2 1.1
N5 0.403 1.055 -0.201 0.012 0.042 -0.006 -47.6 -64.5 13.6 1.7
C6 -0.806 1.011 -0.878 0.012 0.030 0.029 -40.0 22.5 -55.0 0.7
O7 -1.109 1.987 -1.624 0.011 0.061 -0.025 11.6 -65.8 51.7 2.6
N8 -1.580 -0.167 -0.718 -0.007 -0.033 0.006 -30.3 117.7 -56.0 2.0
C9 -2.770 -0.354 -1.504 -0.040 -0.012 0.005 28.0 -44.9 13.7 0.3
F10 -2.418 -0.988 -2.702 0.001 0.003 -0.005 -5.4 -4.4 4.1 0.0
H11 3.661 0.039 2.258 -0.028 0.018 0.017 46.6 26.0 10.7 0.3
H12 2.166 -0.652 2.768 0.011 0.061 -0.020 -4.4 -11.7 21.1 0.6
H13 2.983 -1.354 1.387 -0.019 0.029 0.007 8.9 -8.2 -0.5 0.2
H14 0.882 1.875 -0.362 -0.036 0.016 -0.033 32.6 40.3 -1.6 0.2
H15 -1.173 -0.855 -0.231 -0.007 0.030 -0.046 34.6 -73.0 47.7 2.3
H16 -3.132 0.581 -1.811 0.037 -0.035 -0.046 -17.8 27.6 2.0 0.9
H17 -3.492 -1.043 -0.967 -0.065 -0.063 0.007 19.2 24.2 -14.9 1.4

Sum of the work: 18.8 kcal/mol. Energy above the relaxed shape: 18.6 kcal/mol